Bond dissociation enthalpies of CC(CCC=O)Cc1ccccc1, computed (isolated molecules, 298.15 K, ±2 kJ/mol)

bond  radicals formed                bond dissociation enthalpy (kJ/mol)
C-C   [CH3] + O=CCC[CH]Cc1ccccc1     369.7
C-C   C[CH]Cc1ccccc1 + [CH2]CC=O     368.6
C-C   [CH2]C(C)Cc1ccccc1 + [CH2]C=O  345.6
C-C   [CH2]CC(C)Cc1ccccc1 + [CH]=O   348.8
C-C   C[CH]CCC=O + [CH2]c1ccccc1     317.9
C-C   [CH2]C(C)CCC=O + [c]1ccccc1    430.8
C-H   [CH2]C(CCC=O)Cc1ccccc1 + [H]   424.0
C-H   C[C](CCC=O)Cc1ccccc1 + [H]     407.1
C-H   CC([CH]CC=O)Cc1ccccc1 + [H]    413.4
C-H   CC(C[CH]C=O)Cc1ccccc1 + [H]    374.1
C-H   CC(CC[C]=O)Cc1ccccc1 + [H]     373.3
C-H   CC([CH]c1ccccc1)CCC=O + [H]    362.9
C-H   CC(CCC=O)Cc1[c]cccc1 + [H]     470.6
C-H   CC(CCC=O)Cc1c[c]ccc1 + [H]     470.4
C-H   CC(CCC=O)Cc1cc[c]cc1 + [H]     472.1